## Heats of reaction, computed (gas phase, 298.15 K, ±0.4 to 1 kcal/mol)

| reaction | type | reaction enthalpy (kcal/mol) | ΔG (kcal/mol) |
| --- | --- | --- | --- |
| O=C(CS)OCCc1ccccc1 + chlorine (ClCl) ⇌ O=C(CS)OC(Cl)Cc1ccccc1 + hydrogen chloride (Cl) | chlorination of a saturated carbon | -29.9 | -29.6 |
| O=C(CS)OCCc1ccccc1 + chlorine (ClCl) ⇌ O=C(CS)OCCc1ccc(Cl)cc1 + hydrogen chloride (Cl) | chlorination of the aromatic ring | -29.4 | -28.8 |
| O=C(CS)OCCc1ccccc1 + nitric acid (O[N+](=O)[O-]) ⇌ O=C(CS)OCCc1ccc([N+](=O)[O-])cc1 + water (O) | nitration of the aromatic ring with nitric acid | -30.0 | -28.8 |
| O=C(CS)OCCc1ccccc1 + methane (C) ⇌ CCS + O=COCCc1ccccc1 | exchange of groups with methane | 7.9 | 5.1 |
| CC(=O)c1cccc(S(=O)(=O)NCC(C)C)c1 + hydrogen ([H][H]) ⇌ CC(C)CNS(=O)(=O)c1cccc(C(C)O)c1 | hydrogenation of the C=O bond | -12.5 | -3.8 |
| CC(=O)c1cccc(S(=O)(=O)NCC(C)C)c1 + hydroxylamine (NO) ⇌ CC(=NO)c1cccc(S(=O)(=O)NCC(C)C)c1 + water (O) | oxime formation | -10.4 | -8.8 |
| CC(=O)c1cccc(S(=O)(=O)NCC(C)C)c1 + methylamine (CN) ⇌ CN=C(C)c1cccc(S(=O)(=O)NCC(C)C)c1 + water (O) | imine formation with methylamine | -0.6 | 0.7 |
| CC(=O)c1cccc(S(=O)(=O)NCC(C)C)c1 + nitric acid (O[N+](=O)[O-]) ⇌ CC(=O)c1cc([N+](=O)[O-])cc(S(=O)(=O)NCC(C)C)c1 + water (O) | nitration of the aromatic ring with nitric acid | -27.0 | -25.3 |
| COC1=CC1c1ccco1 + chlorine (ClCl) ⇌ COC1=CC1c1occc1Cl + hydrogen chloride (Cl) | chlorination of the aromatic ring | -27.2 | -26.6 |
| COC1=CC1c1ccco1 + hydrogen chloride (Cl) ⇌ COC1C(Cl)C1c1ccco1 | addition of hydrogen chloride to the C=C bond | -33.6 | -22.1 |
| COC1=CC1c1ccco1 + hydrogen chloride (Cl) ⇌ COC1(Cl)CC1c1ccco1 | addition of hydrogen chloride to the C=C bond | -38.2 | -26.4 |
| COC1=CC1c1ccco1 + water (O) ⇌ COC1C(O)C1c1ccco1 | addition of water to the C=C bond | -29.6 | -17.8 |
| ON=C(O)n1ncnn1 + chlorine (ClCl) ⇌ ON=C(O)n1nnc(Cl)n1 + hydrogen chloride (Cl) | chlorination of the aromatic ring | -24.5 | -23.9 |
| ON=C(O)n1ncnn1 + nitric acid (O[N+](=O)[O-]) ⇌ O=[N+]([O-])c1nnn(C(O)=NO)n1 + water (O) | nitration of the aromatic ring with nitric acid | -16.8 | -15.5 |
| ON=C(O)n1ncnn1 + hydrogen ([H][H]) ⇌ ONC(O)n1ncnn1 | hydrogenation of the C=N bond | -18.8 | -9.7 |
| C#CCC(C)C(C)C + hydrogen ([H][H]) ⇌ C=CCC(C)C(C)C | hydrogenation of the C#C bond to C=C | -39.3 | -30.5 |
| C#CCC(C)C(C)C + methane (C) ⇌ C#CCC(C)C + propane (CCC) | exchange of groups with methane | 2.8 | 0.9 |
| C#CCC(C)C(C)C + methane (C) ⇌ acetylene (C#C) + CCC(C)C(C)C | exchange of groups with methane | 8.6 | 8.6 |
| C#CCC(C)C(C)C + chlorine (ClCl) ⇌ C#CCC(CCl)C(C)C + hydrogen chloride (Cl) | chlorination of a saturated carbon | -28.9 | -28.3 |
| O=C(CCO)c1ccccc1 + hydroxylamine (NO) ⇌ OCCC(=NO)c1ccccc1 + water (O) | oxime formation | -7.9 | -6.4 |
| O=C(CCO)c1ccccc1 + methylamine (CN) ⇌ CN=C(CCO)c1ccccc1 + water (O) | imine formation with methylamine | 0.3 | 1.5 |
| O=C(CCO)c1ccccc1 ⇌ O=CCC(=O)c1ccccc1 + hydrogen ([H][H]) | loss of hydrogen from the alcohol | 20.9 | 11.5 |
| O=C(CCO)c1ccccc1 + nitric acid (O[N+](=O)[O-]) ⇌ O=C(CCO)c1cccc([N+](=O)[O-])c1 + water (O) | nitration of the aromatic ring with nitric acid | -29.4 | -28.0 |
| methylsulfinylacetylene (C#CS(C)=O) + hydrogen ([H][H]) ⇌ C=CS(C)=O | hydrogenation of the C#C bond to C=C | -48.8 | -39.5 |
| methylsulfinylacetylene (C#CS(C)=O) + chlorine (ClCl) ⇌ C#CS(=O)CCl + hydrogen chloride (Cl) | chlorination of a saturated carbon | -23.9 | -23.6 |
| CSc1cc2ccc(C(C)(C)C)cc2o1 + chlorine (ClCl) ⇌ CSc1oc2cc(C(C)(C)C)ccc2c1Cl + hydrogen chloride (Cl) | chlorination of the aromatic ring | -26.7 | -26.6 |
| CSc1cc2ccc(C(C)(C)C)cc2o1 + nitric acid (O[N+](=O)[O-]) ⇌ CSc1cc2c([N+](=O)[O-])cc(C(C)(C)C)cc2o1 + water (O) | nitration of the aromatic ring with nitric acid | -32.1 | -30.5 |
| CSc1cc2ccc(C(C)(C)C)cc2o1 + chlorine (ClCl) ⇌ CSc1cc2ccc(C(C)(C)CCl)cc2o1 + hydrogen chloride (Cl) | chlorination of a saturated carbon | -28.7 | -28.0 |
| CSc1cc2ccc(C(C)(C)C)cc2o1 + chlorine (ClCl) ⇌ CSc1cc2c(Cl)cc(C(C)(C)C)cc2o1 + hydrogen chloride (Cl) | chlorination of the aromatic ring | -30.2 | -29.7 |
| CC1CCCC(CO)O1 ⇌ CC1CCCC(C=O)O1 + hydrogen ([H][H]) | loss of hydrogen from the alcohol | 20.5 | 11.3 |
| CC1CCCC(CO)O1 + methane (C) ⇌ CC1CCCC(C)O1 + methanol (CO) | exchange of groups with methane | 6.9 | 4.7 |
| CC1CCCC(CO)O1 + chlorine (ClCl) ⇌ CC1OC(CO)CCC1Cl + hydrogen chloride (Cl) | chlorination of a saturated carbon | -30.1 | -29.4 |
| CC1CCCC(CO)O1 + chlorine (ClCl) ⇌ OCC1CCCC(CCl)O1 + hydrogen chloride (Cl) | chlorination of a saturated carbon | -27.4 | -27.0 |
| CS(=O)(=O)c1cc(CN)ccc1C1CC1 + chlorine (ClCl) ⇌ CS(=O)(=O)c1cc(CN)ccc1C1CC1Cl + hydrogen chloride (Cl) | chlorination of a saturated carbon | -27.5 | -26.6 |
| CS(=O)(=O)c1cc(CN)ccc1C1CC1 + nitric acid (O[N+](=O)[O-]) ⇌ CS(=O)(=O)c1cc(CN)cc([N+](=O)[O-])c1C1CC1 + water (O) | nitration of the aromatic ring with nitric acid | -24.4 | -22.6 |
| CS(=O)(=O)c1cc(CN)ccc1C1CC1 + hydrogen ([H][H]) ⇌ CC(C)c1ccc(CN)cc1S(C)(=O)=O | opening of the three-membered ring with hydrogen | -36.4 | -28.4 |
| CS(=O)(=O)c1cc(CN)ccc1C1CC1 + hydrogen ([H][H]) ⇌ CCCc1ccc(CN)cc1S(C)(=O)=O | opening of the three-membered ring with hydrogen | -36.5 | -28.8 |
| Oc1nc(Cl)co1 + nitric acid (O[N+](=O)[O-]) ⇌ O=[N+]([O-])c1oc(O)nc1Cl + water (O) | nitration of the aromatic ring with nitric acid | -20.6 | -19.4 |
| Oc1nc(Cl)co1 + chlorine (ClCl) ⇌ Oc1nc(Cl)c(Cl)o1 + hydrogen chloride (Cl) | chlorination of the aromatic ring | -24.3 | -23.9 |